Electron affinities of radicals, calculated (isolated molecules, 298.15 K, ±2 kJ/mol):

{"radical": "[CH2]C(=O)c1cc(F)on1", "anion": "[CH2-]C(=O)c1cc(F)on1", "electron_affinity_kj_per_mol": 230}
{"radical": "[NH]Cn1nnnc1NN", "anion": "[NH-]Cn1nnnc1NN", "electron_affinity_kj_per_mol": 237}
{"radical": "NCn1nnnc1[N]N", "anion": "NCn1nnnc1[N-]N", "electron_affinity_kj_per_mol": 184}
{"radical": "[NH]Nc1nnnn1CN", "anion": "[NH-]Nc1nnnn1CN", "electron_affinity_kj_per_mol": 141}
{"radical": "O=C[CH]CCC1CC1", "anion": "O=C[CH-]CCC1CC1", "electron_affinity_kj_per_mol": 172}
{"radical": "COC(=O)[C](C)N=O", "anion": "COC(=O)[C-](C)N=O", "electron_affinity_kj_per_mol": 207}